Distorted molecules, calculated positions (Å) and forces (eV/Å, ±0.009). Atoms in the order of the SMILES, hydrogens last

# CC(C)[C@H]1N[C@@H]1CN

Energy above the relaxed shape: 4.158 eV

atom x y z Fx Fy Fz
C1 1.855 0.051 1.421 2.090 -0.462 2.211
C2 0.786 0.975 0.761 -0.302 -3.571 3.697
C3 0.229 1.941 1.881 5.811 -0.256 -4.446
C4 -0.530 -0.022 0.370 8.643 2.868 -0.425
N5 -1.149 0.635 -0.618 -5.622 -2.050 -2.617
C6 -0.278 -0.459 -1.060 -0.819 1.303 0.722
C7 -0.996 -1.619 -1.487 0.345 -1.692 3.849
N8 -1.400 -1.622 -2.747 -2.264 1.170 -5.664
H9 2.346 -0.774 0.788 -0.976 1.401 0.512
H10 1.394 -0.508 2.323 0.700 0.841 -1.241
H11 2.827 0.671 1.906 -2.606 -1.399 -1.278
H12 1.419 1.443 0.016 -1.214 0.432 -1.011
H13 -0.029 1.433 2.667 -2.390 -2.804 4.042
H14 1.116 2.466 2.189 0.164 0.917 0.172
H15 -0.389 2.511 1.347 -3.044 2.611 -0.959
H16 -0.798 -0.640 1.189 -1.202 -0.231 0.413
H17 -0.829 1.439 -1.009 1.165 3.028 -0.048
H18 0.511 -0.184 -1.765 0.388 0.122 1.021
H19 -1.723 -1.894 -0.745 -0.734 0.050 0.634
H20 -0.292 -2.354 -1.450 2.118 -2.585 0.668
H21 -1.995 -2.357 -3.051 0.422 -1.895 0.114
H22 -2.134 -0.972 -2.823 -0.674 2.202 -0.367

# C=CC=C=CCCc1ccccc1

Energy above the relaxed shape: 2.748 eV

atom x y z Fx Fy Fz
C1 0.960 3.265 1.566 -0.304 0.882 -0.482
C2 0.723 2.335 0.686 -2.154 -1.281 -2.689
C3 -0.388 2.490 -0.434 3.692 9.695 10.590
C4 -0.591 1.670 -1.232 -4.256 -14.253 -12.537
C5 -0.940 0.579 -2.146 2.114 5.345 4.353
C6 -1.823 -0.553 -1.802 -3.085 3.139 1.013
C7 -1.135 -1.779 -1.438 1.259 -2.427 -4.629
C8 -0.250 -1.704 -0.331 4.138 1.176 3.083
C9 1.196 -1.566 -0.441 -1.732 -0.107 1.097
C10 2.017 -1.348 0.701 -0.177 -0.927 -2.735
C11 1.516 -1.337 1.936 -3.603 0.870 2.245
C12 0.089 -1.342 2.120 1.163 -0.574 -2.576
C13 -0.738 -1.541 0.977 -0.877 -0.102 1.510
H14 1.736 3.104 2.228 1.272 -0.049 1.575
H15 0.488 4.215 1.501 -0.313 0.568 0.193
H16 1.214 1.360 0.711 -0.124 0.309 -0.123
H17 -0.973 3.431 -0.413 0.419 -0.385 0.207
H18 -0.385 0.659 -3.043 0.266 -0.409 -0.994
H19 -2.472 -0.245 -0.906 0.803 -0.162 -1.124
H20 -2.547 -0.582 -2.644 0.396 -0.889 0.415
H21 -1.849 -2.573 -1.326 -0.368 -0.518 0.070
H22 -0.505 -2.022 -2.413 -1.012 -0.086 1.852
H23 1.652 -1.654 -1.401 0.195 0.059 -0.537
H24 3.070 -1.279 0.602 0.837 0.080 -0.461
H25 2.077 -1.142 2.819 0.723 -0.061 0.307
H26 -0.305 -1.170 3.088 -0.487 -0.075 0.631
H27 -1.850 -1.605 1.151 1.213 0.183 -0.254